Computed electron affinities of radicals (isolated molecules, 298.15 K, ±0.02 eV)

radical	anion	electron affinity (eV)
[NH]Cc1ccc(N)cc1	[NH-]Cc1ccc(N)cc1	0.889
[NH]c1ccc(CN)cc1	[NH-]c1ccc(CN)cc1	1.701
CC[N]C(=O)NCOC	CC[N-]C(=O)NCOC	2.575
CCNC(=O)[N]COC	CCNC(=O)[N-]COC	2.622
CC(O)(C#N)[CH]C(=O)O	CC(O)(C#N)[CH-]C(=O)O	2.853
CC(O)(C#N)CC([O])=O	CC(O)(C#N)CC(=O)[O-]	4.445